## Conformers, computed (gas phase, atoms numbered as in the SMILES, hydrogens last, from a machine-learned potential, ±0.1 kcal/mol)

### CC(=O)c1cnc(C(F)(F)F)cn1

conformer: shape | energy above the lowest (kcal/mol)
- 1: C1-C2-C4-C5 180°; N6-C7-C8-F9 -113° | 0.00
- 2: C1-C2-C4-C5 -9°; N6-C7-C8-F9 179° | 4.29

### CS/C=C(/S)C1CC1

- 1: C1-S2-C3-C4 -176°; C3-C4-S5-H13 -143°; C3-C4-C6-C7 47° | 0.00
- 2: C1-S2-C3-C4 -177°; C3-C4-S5-H13 142°; C3-C4-C6-C7 -119° | 0.02
- 3: C1-S2-C3-C4 177°; C3-C4-S5-H13 7°; C3-C4-C6-C7 130° | 0.89

### CS/C=C(\S)C1CC1

- 1: C1-S2-C3-C4 -146°; C3-C4-S5-H13 13°; C3-C4-C6-C7 101° | 0.00
- 2: C1-S2-C3-C4 -145°; C3-C4-S5-H13 3°; C3-C4-C6-C7 -105° | 0.09
- 3: C1-S2-C3-C4 -149°; C3-C4-S5-H13 164°; C3-C4-C6-C7 -103° | 0.42
- 4: C1-S2-C3-C4 -85°; C3-C4-S5-H13 -4°; C3-C4-C6-C7 100° | 0.67
- 5: C1-S2-C3-C4 -81°; C3-C4-S5-H13 -178°; C3-C4-C6-C7 102° | 1.31

### C#CCSSCC(C)=O

- 1: C2-C3-S4-S5 49°; C3-S4-S5-C6 84°; S4-S5-C6-C7 -71°; S5-C6-C7-C8 -72° | 0.00
- 2: C2-C3-S4-S5 71°; C3-S4-S5-C6 -87°; S4-S5-C6-C7 -52°; S5-C6-C7-C8 -45° | 0.51
- 3: C2-C3-S4-S5 171°; C3-S4-S5-C6 86°; S4-S5-C6-C7 -83°; S5-C6-C7-C8 -81° | 0.65
- 4: C2-C3-S4-S5 60°; C3-S4-S5-C6 74°; S4-S5-C6-C7 46°; S5-C6-C7-C8 59° | 0.88
- 5: C2-C3-S4-S5 -71°; C3-S4-S5-C6 92°; S4-S5-C6-C7 -96°; S5-C6-C7-C8 -37° | 1.02

### C=CCNS(=O)(=O)CN

- 1: C1-C2-C3-N4 -118°; C2-C3-N4-S5 -81°; C3-N4-S5-O6 -3°; N4-S5-C8-N9 60°; S5-C8-N9-H18 -63° | 0.00
- 2: C1-C2-C3-N4 -1°; C2-C3-N4-S5 -125°; C3-N4-S5-O6 -145°; N4-S5-C8-N9 -63°; S5-C8-N9-H18 62° | 0.01
- 3: C1-C2-C3-N4 -10°; C2-C3-N4-S5 85°; C3-N4-S5-O6 9°; N4-S5-C8-N9 -62°; S5-C8-N9-H18 -58° | 0.02
- 4: C1-C2-C3-N4 -121°; C2-C3-N4-S5 -170°; C3-N4-S5-O6 -147°; N4-S5-C8-N9 -177°; S5-C8-N9-H18 58° | 0.48
- 5: C1-C2-C3-N4 119°; C2-C3-N4-S5 -93°; C3-N4-S5-O6 0°; N4-S5-C8-N9 -64°; S5-C8-N9-H18 62° | 0.51

### N[C@](O)(Cc1ccc(F)cc1)C1CC1

- 1: H15-N1-C2-O3 53°; N1-C2-O3-H17 -168°; N1-C2-C4-C5 175°; C2-C4-C5-C6 -88°; N1-C2-C12-C13 -150° | 0.00
- 2: H15-N1-C2-O3 -73°; N1-C2-O3-H17 -38°; N1-C2-C4-C5 -63°; C2-C4-C5-C6 -89°; N1-C2-C12-C13 -153° | 0.31
- 3: H15-N1-C2-O3 62°; N1-C2-O3-H17 74°; N1-C2-C4-C5 55°; C2-C4-C5-C6 79°; N1-C2-C12-C13 -33° | 0.66
- 4: H15-N1-C2-O3 -52°; N1-C2-O3-H17 84°; N1-C2-C4-C5 -172°; C2-C4-C5-C6 -79°; N1-C2-C12-C13 41° | 0.90
- 5: H15-N1-C2-O3 49°; N1-C2-O3-H17 66°; N1-C2-C4-C5 -58°; C2-C4-C5-C6 -86°; N1-C2-C12-C13 30° | 1.23